## Electron affinities of radicals, computed (isolated molecules, 298.15 K, ±0.4 kcal/mol)

| radical | anion | electron affinity (kcal/mol) |
| --- | --- | --- |
| C=C(C[NH])C1CC1 | C=C(C[NH-])C1CC1 | 21.2 |
| CN(C)[CH]C(=O)C(=O)O | CN(C)[CH-]C(=O)C(=O)O | 45.4 |
| C=CCC=N[NH] | C=CCC=N[NH-] | 33.3 |
| [CH2]C(=O)NC1=CCCC1 | [CH2-]C(=O)NC1=CCCC1 | 40.2 |
| CC(=O)[N]C1=CCCC1 | CC(=O)[N-]C1=CCCC1 | 52.0 |
| COC[C](C)C=O | COC[C-](C)C=O | 44.4 |
| [C]#CC(C)=O | [C-]#CC(C)=O | 84.2 |
| C#CC([CH2])=O | C#CC([CH2-])=O | 50.5 |